# Reaction energies (calculated, gas phase, 298.15 K, machine-learned potential, ±3 kJ/mol)

| reaction | type | ΔH (kJ/mol) |
| --- | --- | --- |
| CN(C)c1cnon1 + nitric acid (O[N+](=O)[O-]) → CN(C)c1nonc1[N+](=O)[O-] + water (O) | nitration of the aromatic ring with nitric acid | -71.4 |
| CN(C)c1cnon1 + chlorine (ClCl) → CN(CCl)c1cnon1 + hydrogen chloride (Cl) | chlorination of a saturated carbon | -132.2 |
| OB(O)C1CCCOC1 + chlorine (ClCl) → OB(O)C1COCC(Cl)C1 + hydrogen chloride (Cl) | chlorination of a saturated carbon | -129.4 |
| OB(O)C1CCCOC1 + chlorine (ClCl) → OB(O)C1CCC(Cl)OC1 + hydrogen chloride (Cl) | chlorination of a saturated carbon | -135.2 |
| O=CC1C=CCC1 + hydrogen chloride (Cl) → O=CC1CCCC1Cl | addition of hydrogen chloride to the C=C bond | -60.6 |
| O=CC1C=CCC1 + hydrogen ([H][H]) → formylcyclopentane (O=CC1CCCC1) | hydrogenation of the C=C bond | -115.5 |
| Oc1cccnc1F + chlorine (ClCl) → Oc1cc(Cl)cnc1F + hydrogen chloride (Cl) | chlorination of the aromatic ring | -114.6 |
| Oc1cccnc1F + nitric acid (O[N+](=O)[O-]) → O=[N+]([O-])c1cnc(F)c(O)c1 + water (O) | nitration of the aromatic ring with nitric acid | -113.0 |
| CP(C)(=O)CC[N+](=O)[O-] + chlorine (ClCl) → CP(=O)(CCl)CC[N+](=O)[O-] + hydrogen chloride (Cl) | chlorination of a saturated carbon | -104.4 |
| CP(C)(=O)CC[N+](=O)[O-] + methane (C) → CC[N+](=O)[O-] + trimethylphosphine oxide (CP(C)(C)=O) | exchange of groups with methane | 2.9 |
| C=CC(N)C(=O)OCS + bromine (BrBr) → NC(C(=O)OCS)C(Br)CBr | addition of bromine to the C=C bond | -127.2 |
| C=CC(N)C(=O)OCS + hydrogen bromide (Br) → CC(Br)C(N)C(=O)OCS | addition of hydrogen bromide to the C=C bond | -79.8 |
| C=CC(F)OC=CS + hydrogen chloride (Cl) → CC(Cl)C(F)OC=CS | addition of hydrogen chloride to the C=C bond | -73.4 |
| C=CC(F)OC=CS + hydrogen bromide (Br) → CC(Br)C(F)OC=CS | addition of hydrogen bromide to the C=C bond | -81.9 |